Reaction energies, calculated (isolated molecules, 298.15 K, from a machine-learned potential, ±0.03 eV):

reaction	reaction enthalpy (eV)	Gibbs energy of reaction (eV)
CN(CC(=O)O)N=O + CN ⇌ CNC(=O)CN(C)N=O + O	-0.412	-0.375
CN(CC(=O)O)N=O + ClCl ⇌ O=NN(CCl)CC(=O)O + Cl	-1.232	-1.209
O=C(Cc1ccccc1)C(=O)OC(F)(F)F + ClCl ⇌ O=C(Cc1ccc(Cl)cc1)C(=O)OC(F)(F)F + Cl	-1.257	-1.231
O=C(Cc1ccccc1)C(=O)OC(F)(F)F + C ⇌ CC(=O)Cc1ccccc1 + O=COC(F)(F)F	0.024	-0.125
NC(=O)c1ccc[nH]1 + O[N+](=O)[O-] ⇌ NC(=O)c1ccc([N+](=O)[O-])[nH]1 + O	-1.240	-1.206
NC(=O)c1ccc[nH]1 + ClCl ⇌ NC(=O)c1[nH]ccc1Cl + Cl	-1.234	-1.203
CC(C)(C)CC(N)Cc1ccccc1 + O[N+](=O)[O-] ⇌ CC(C)(C)CC(N)Cc1ccccc1[N+](=O)[O-] + O	-1.215	-1.113
CC(C)(C)CC(N)Cc1ccccc1 + ClCl ⇌ CC(C)(C)C(Cl)C(N)Cc1ccccc1 + Cl	-1.373	-1.317
C=CC1CCCC(Cl)N1 + C ⇌ C=C + CC1CCCC(Cl)N1	0.188	0.158
C=CC1CCCC(Cl)N1 + Cl ⇌ ClCCC1CCCC(Cl)N1	-0.624	-0.151
O=C(CC(F)(F)F)NCBr + ClCl ⇌ O=C(CC(F)(F)F)NC(Cl)Br + Cl	-1.062	-1.026
O=C(CC(F)(F)F)NCBr + C ⇌ CC(=O)NCBr + CC(F)(F)F	-0.097	-0.207